Reaction thermochemistry (calculated, gas phase, 298.15 K, from a machine-learned potential, ±2 kJ/mol)

reaction: heat of reaction (kJ/mol) | ΔG (kJ/mol)
- FCCCC(F)(F)F + C ⇌ CCC(F)(F)F + CCF: 7.2 | -1.1
- FCCCC(F)(F)F + C ⇌ CCCC(F)(F)F + CF: 23.6 | 18.2